# Acidities of CC1(S)SCNCCc2c1nc(O)c(S(N)(=O)=O)c2[Si](C)(C)C, calculated (isolated molecules, 298.15 K, ±3 kJ/mol)

ion formed,atom,deprotonation enthalpy (kJ/mol)
CC1(S)SCNCCc2c1nc([O-])c(S(N)(=O)=O)c2[Si](C)(C)C,O,1349.6
CC1(S)SCNCCc2c1nc(O)c(S([NH-])(=O)=O)c2[Si](C)(C)C,N,1361.5
CC1([S-])SCNCCc2c1nc(O)c(S(N)(=O)=O)c2[Si](C)(C)C,S,1383.1